Bonds broken and formed, computed (gas phase, 298.15 K, bond dissociation enthalpies in kcal/mol, ±0.5 kcal/mol):

CSCC(=O)c1cccs1 + hydrogen ([H][H]) → 2-acetylthiophene (CC(=O)c1cccs1) + methanethiol (CS); broken C-S in CSCC(=O)c1cccs1 67.6, H-H in hydrogen ([H][H]) 104.1; formed C-H in 2-acetylthiophene (CC(=O)c1cccs1) 96.7, S-H in methanethiol (CS) 86.1; ΔH 171.7 - 182.8 = -11.1 kcal/mol

C[Si](C)(C)C(=O)CC=O + chlorine (ClCl) → C[Si](C)(C)C(=O)Cl + O=CCCl; broken C-C in C[Si](C)(C)C(=O)CC=O 66.7, Cl-Cl in chlorine (ClCl) 57.8; formed C-Cl in C[Si](C)(C)C(=O)Cl 81.4, C-Cl in O=CCCl 74.6; ΔH 124.5 - 156.0 = -31.5 kcal/mol